**Isomers (calculated, gas phase, 298.15 K)**

**C6H12O4 (±0.5 kcal/mol)**

isomer	relative enthalpy (kcal/mol)
COC(CCC(=O)O)OC	0.0
CCCOC(=O)[C@H](O)OC	0.6
COCCOCOC(C)=O	13.2
COC[C@H](O)[C@H](O)CC=O	16.5
COCC(C=O)(OC)OC	39.0

**C4H5F4NO (±0.5 kcal/mol)**

isomer	relative enthalpy (kcal/mol)
NC(=O)[C@H](F)CC(F)(F)F	0.0
C/N=C(\F)COC(F)(F)F	29.0

**C8H11NS (±0.2 kcal/mol)**

isomer	relative enthalpy (kcal/mol)
N#C[C@H]1C[C@@H]2CCS[C@@H]2C1	0.0
N#C[C@H]1C[C@H]2CCS[C@H]2C1	0.3
N#C[C@H]1C[C@H]2CCS[C@@H]2C1	7.6
N#C[C@H]1C[C@@H]2CCS[C@H]2C1	7.7

**C7H12BNO5 (±0.6 kcal/mol)**

isomer	relative enthalpy (kcal/mol)
NC(=O)[C@H]1CCC[C@@]1(B(O)O)C(=O)O	0.0
C=C[C@H](OC(=O)CNC(C)=O)B(O)O	29.0
O=C(O)[C@H]1CC[C@H](/C(=N\O)B(O)O)C1	49.8

**C4H10N2O (±0.3 kcal/mol)**

isomer	relative enthalpy (kcal/mol)
N=C(N)CCCO	0.0
N/C=N/CCCO	6.5
CN(C)CC(=N)O	8.4
CN(C)/C=N/CO	17.0
CO/C=N/CCN	17.6
CN(C)/C=[N+](/C)[O-]	57.7

**C8H19BN2O4 (±0.2 kcal/mol)**

isomer	relative enthalpy (kcal/mol)
N[C@H](CO)[C@]1(CO)C[C@@H](B(O)O)CCN1	0.0
N[C@H](CO)[C@]1(CO)C[C@H](B(O)O)CCN1	0.5
N[C@H](CO)[C@@]1(CO)C[C@@H](B(O)O)CCN1	0.6
N[C@H](CO)[C@@]1(CO)C[C@H](B(O)O)CCN1	1.4

**C8H13NO2 (±0.2 kcal/mol)**

isomer	relative enthalpy (kcal/mol)
COC[C@H]1C(=O)N[C@@H]1C1CC1	0.0
COC[C@H]1C(=O)N[C@H]1C1CC1	1.0

**C18H25NO2 (±0.3 kcal/mol)**

isomer	relative enthalpy (kcal/mol)
O=C(C[C@H](O)c1ccccc1)[C@@H]1CCCC[C@H]2CCN[C@H]21	0.0
O=C(C[C@H](O)c1ccccc1)[C@H]1CCCC[C@@H]2CCN[C@@H]21	0.3
O=C(C[C@H](O)c1ccccc1)[C@H]1CCCC[C@@H]2CCN[C@H]21	2.2
O=C(C[C@H](O)c1ccccc1)[C@H]1CCCC[C@H]2CCN[C@@H]21	3.4